Effects of one substituent, calculated (gas phase, 298.15 K, machine-learned potential, ±0.5 kcal/mol)

**Bond dissociation enthalpy**

substituent: molecule | product | bond dissociation enthalpy (kcal/mol)
- 4-cyanophenyl: Cc1cc(-c2ccc(C#N)cc2)n[nH]1 | Cc1[c]c(-c2ccc(C#N)cc2)n[nH]1 + [H] | 120.1
- vinyl: C=Cc1cc(C)[nH]n1 | C=Cc1[c]c(C)[nH]n1 + [H] | 120.2
- ethynyl: C#Cc1cc(C)[nH]n1 | C#Cc1[c]c(C)[nH]n1 + [H] | 121.2
- trifluoromethyl: Cc1cc(C(F)(F)F)n[nH]1 | Cc1[c]c(C(F)(F)F)n[nH]1 + [H] | 121.8
- cyano: Cc1cc(C#N)n[nH]1 | Cc1[c]c(C#N)n[nH]1 + [H] | 121.9

- benzyl: CCCC(C)CCc1ccccc1 | [CH2]C(CCC)CCc1ccccc1 + [H] | 101.0
- aminomethyl: CCCC(C)CCN | [CH2]C(CCC)CCN + [H] | 101.2
- acetoxy: CCCC(C)COC(C)=O | [CH2]C(CCC)COC(C)=O + [H] | 101.3
- chloro: CCCC(C)CCl | [CH2]C(CCl)CCC + [H] | 101.8
- cyano: CCCC(C)CC#N | [CH2]C(CC#N)CCC + [H] | 102.4

**Proton affinity**

substituent: molecule | product | proton affinity (kcal/mol)
- chloro: C=CCNC(=O)NCCl | C=CCNC(=[OH+])NCCl | 216.0
- mercapto: C=CCNC(=O)NCS | C=CCNC(=[OH+])NCS | 218.3
- formyl: C=CCNC(=O)NCC=O | C=CCNC(=[OH+])NCC=O | 219.8
- methoxy: C=CCNC(=O)NCOC | C=CCNC(=[OH+])NCOC | 222.6
- acetyl: C=CCNC(=O)NCC(C)=O | C=CCNC(=[OH+])NCC(C)=O | 224.5